**Proton affinities of CC(=O)c1ccnc(CO)c1, calculated (gas phase, 298.15 K, from a machine-learned potential, ±0.02 eV)**

ion formed: atom; proton affinity (eV)
- CC(=O)c1cc[nH+]c(CO)c1: N; 9.767
- CC(=[OH+])c1ccnc(CO)c1: O; 8.575